## Tautomeric equilibria (computed, gas phase, 298.15 K, ±0.011 to 0.03 eV)

| tautomer A | tautomer B | ΔH (A to B) (eV) | ΔG (A to B) (eV) |
| --- | --- | --- | --- |
| CC(=O)c1nc(N=C(C)O)cs1 | CC(=O)Nc1csc(C(C)=O)n1 | -0.317 | -0.359 |
| C=C(O)Nc1csc(C(=C)O)n1 | CC(=O)Nc1csc(C(C)=O)n1 | -1.523 | -1.578 |
| C=C(O)c1nc(N=C(C)O)cs1 | CC(=O)Nc1csc(C(C)=O)n1 | -0.809 | -0.875 |
| C=C(O)Nc1csc(C(C)=O)n1 | CC(=O)Nc1csc(C(C)=O)n1 | -1.105 | -1.128 |
| OCC(O)=S | O=C(S)CO | -0.146 | -0.161 |
| O=CC(O)S | O=C(S)CO | -0.354 | -0.371 |
| OC=C(O)S | O=C(S)CO | -0.680 | -0.698 |
| NC(O)=CNc1cccc(C(=O)O)c1 | NC(=O)CNc1cccc(C(=O)O)c1 | -0.887 | -0.888 |
| N=C(O)CNc1cccc(C(=O)O)c1 | NC(=O)CNc1cccc(C(=O)O)c1 | -0.528 | -0.536 |
| NC(O)C=Nc1cccc(C(=O)O)c1 | NC(=O)CNc1cccc(C(=O)O)c1 | -0.953 | -0.946 |